# Calculated effects of one substituent (gas phase, 298.15 K, ±3 kJ/mol)

## Addition of hydrogen cyanide to the carbonyl group with C#N

| substituent | molecule | product | reaction enthalpy (kJ/mol) |
| --- | --- | --- | --- |
| aminomethyl | NCC(C=O)CC1CC1 | N#CC(O)C(CN)CC1CC1 | -73.7 |
| 2-hydroxyethyl | O=CC(CCO)CC1CC1 | N#CC(O)C(CCO)CC1CC1 | -66.6 |
| nitro | O=CC(CC1CC1)[N+](=O)[O-] | N#CC(O)C(CC1CC1)[N+](=O)[O-] | -62.2 |
| trifluoromethoxy | O=CC(CC1CC1)OC(F)(F)F | N#CC(O)C(CC1CC1)OC(F)(F)F | -61.5 |
| 4-methoxyphenyl | COc1ccc(C(C=O)CC2CC2)cc1 | COc1ccc(C(CC2CC2)C(O)C#N)cc1 | -58.9 |
| H | O=CCCC1CC1 | N#CC(O)CCC1CC1 | -54.6 |
| cyanomethyl | N#CCC(C=O)CC1CC1 | N#CCC(CC1CC1)C(O)C#N | -53.7 |

## Bond dissociation enthalpy

| substituent | molecule | product | bond dissociation enthalpy (kJ/mol) |
| --- | --- | --- | --- |
| dimethylamino | CN(C)C(=O)C1CC1 | CN(C)C(=O)C1[CH]C1 + [H] | 455.6 |
| 4-methoxyphenyl | COc1ccc(C(=O)C2CC2)cc1 | COc1ccc(C(=O)C2[CH]C2)cc1 + [H] | 456.6 |
| 4-fluorophenyl | O=C(c1ccc(F)cc1)C1CC1 | O=C(c1ccc(F)cc1)C1[CH]C1 + [H] | 457.0 |
| 4-chlorophenyl | O=C(c1ccc(Cl)cc1)C1CC1 | O=C(c1ccc(Cl)cc1)C1[CH]C1 + [H] | 457.0 |
| oxiranyl | O=C(C1CC1)C1CO1 | O=C(C1[CH]C1)C1CO1 + [H] | 457.6 |
| vinyl | C=CC(=O)C1CC1 | C=CC(=O)C1[CH]C1 + [H] | 457.6 |
| 4-nitrophenyl | O=C(c1ccc([N+](=O)[O-])cc1)C1CC1 | O=C(c1ccc([N+](=O)[O-])cc1)C1[CH]C1 + [H] | 457.7 |
| propargyl | C#CCC(=O)C1CC1 | C#CCC(=O)C1[CH]C1 + [H] | 457.9 |
| 2-thienyl | O=C(c1cccs1)C1CC1 | O=C(c1cccs1)C1[CH]C1 + [H] | 458.0 |
| propynyl | CC#CC(=O)C1CC1 | CC#CC(=O)C1[CH]C1 + [H] | 458.2 |
| methylthio | CSC(=O)C1CC1 | CSC(=O)C1[CH]C1 + [H] | 458.3 |
| chloromethyl | O=C(CCl)C1CC1 | O=C(CCl)C1[CH]C1 + [H] | 458.4 |
| fluoromethyl | O=C(CF)C1CC1 | O=C(CF)C1[CH]C1 + [H] | 458.4 |
| allyl | C=CCC(=O)C1CC1 | C=CCC(=O)C1[CH]C1 + [H] | 458.5 |
| hydroxy | O=C(O)C1CC1 | O=C(O)C1[CH]C1 + [H] | 458.8 |
| acetamido | CC(=O)NC(=O)C1CC1 | CC(=O)NC(=O)C1[CH]C1 + [H] | 458.9 |
| phenoxy | O=C(Oc1ccccc1)C1CC1 | O=C(Oc1ccccc1)C1[CH]C1 + [H] | 458.9 |
| cyanomethyl | N#CCC(=O)C1CC1 | N#CCC(=O)C1[CH]C1 + [H] | 459.0 |
| 2-oxopropyl | CC(=O)CC(=O)C1CC1 | CC(=O)CC(=O)C1[CH]C1 + [H] | 459.1 |
| chloro | O=C(Cl)C1CC1 | O=C(Cl)C1[CH]C1 + [H] | 459.3 |

## Oxime formation with NO

| substituent | molecule | product | reaction enthalpy (kJ/mol) |
| --- | --- | --- | --- |
| carbamoyl | NC(=O)CC(=O)CC(=O)O | NC(=O)CC(CC(=O)O)=NO + O | -54.0 |
| dihydroxyboryl | O=C(O)CC(=O)CB(O)O | O=C(O)CC(CB(O)O)=NO + O | -53.2 |
| 4-(trifluoromethyl)phenyl | O=C(O)CC(=O)Cc1ccc(C(F)(F)F)cc1 | O=C(O)CC(Cc1ccc(C(F)(F)F)cc1)=NO + O | -50.8 |
| 2-thienyl | O=C(O)CC(=O)Cc1cccs1 | O=C(O)CC(Cc1cccs1)=NO + O | -50.0 |
| methoxycarbonyl | COC(=O)CC(=O)CC(=O)O | COC(=O)CC(CC(=O)O)=NO + O | -49.4 |
| cyclopropyl | O=C(O)CC(=O)CC1CC1 | O=C(O)CC(CC1CC1)=NO + O | -49.0 |
| H | CC(=O)CC(=O)O | CC(CC(=O)O)=NO + O | -48.6 |
| isopropyl | CC(C)CC(=O)CC(=O)O | CC(C)CC(CC(=O)O)=NO + O | -48.1 |
| dimethylamino | CN(C)CC(=O)CC(=O)O | CN(C)CC(CC(=O)O)=NO + O | -48.0 |
| tert-butyl | CC(C)(C)CC(=O)CC(=O)O | CC(C)(C)CC(CC(=O)O)=NO + O | -47.5 |
| ethyl | CCCC(=O)CC(=O)O | CCCC(CC(=O)O)=NO + O | -45.9 |
| methyl | CCC(=O)CC(=O)O | CCC(CC(=O)O)=NO + O | -44.6 |
| 2-hydroxyethyl | O=C(O)CC(=O)CCCO | O=C(O)CC(CCCO)=NO + O | -43.9 |
| acetoxy | CC(=O)OCC(=O)CC(=O)O | CC(=O)OCC(CC(=O)O)=NO + O | -43.7 |
| hydroxymethyl | O=C(O)CC(=O)CCO | O=C(O)CC(CCO)=NO + O | -43.5 |